Calculated geometry (isolated molecules, Å, at the energy minimum):

O=[N+]([O-])C/C=C/c1cccc(S)c1, C9H9NO2S:

Rotational constants (GHz): 1.957, 0.240, 0.221

22
O=[N+]([O-])C/C=C/c1cccc(S)c1
O -3.372 -3.023 -0.226
N -3.657 -1.933 -0.696
O -4.240 -1.744 -1.750
C -3.249 -0.727 0.105
C -1.776 -0.732 0.322
C -0.990 0.244 -0.145
C 0.464 0.337 0.023
C 1.240 -0.726 0.497
C 2.610 -0.574 0.641
C 3.233 0.628 0.317
C 2.471 1.690 -0.162
S 3.168 3.246 -0.607
C 1.093 1.536 -0.310
H -3.588 0.137 -0.455
H -3.800 -0.821 1.040
H -1.376 -1.567 0.882
H -1.451 1.063 -0.688
H 0.780 -1.674 0.737
H 3.207 -1.400 1.000
H 4.304 0.730 0.429
H 4.427 2.951 -0.270
H 0.500 2.361 -0.684

O=[N+]([O-])C/C=C\c1cccc(S)c1, C9H9NO2S:

Rotational constants (GHz): 1.052, 0.450, 0.325

22
O=[N+]([O-])C/C=C\c1cccc(S)c1
O 3.223 2.453 1.486
N 2.599 1.723 0.736
O 2.476 1.887 -0.469
C 1.898 0.548 1.359
C 0.608 0.996 1.966
C -0.613 0.665 1.526
C -0.958 -0.134 0.339
C -1.978 -1.085 0.433
C -2.311 -1.861 -0.668
C -1.648 -1.694 -1.877
C -0.649 -0.728 -1.989
S 0.142 -0.529 -3.551
C -0.311 0.053 -0.885
H 1.762 -0.186 0.574
H 2.581 0.189 2.124
H 0.696 1.597 2.861
H -1.455 0.988 2.129
H -2.498 -1.220 1.372
H -3.094 -2.603 -0.588
H -1.913 -2.300 -2.732
H 1.002 0.418 -3.162
H 0.440 0.824 -0.983

O=[N+]([O-])c1cccc(/C=C\CC(F)(F)F)c1, C10H8F3NO2:

Rotational constants (GHz): 1.477, 0.209, 0.194

24
O=[N+]([O-])c1cccc(/C=C\CC(F)(F)F)c1
O 4.140 0.969 -1.663
N 3.570 -0.043 -2.043
O 3.955 -0.762 -2.952
C 2.327 -0.424 -1.354
C 1.675 -1.581 -1.749
C 0.511 -1.932 -1.077
C 0.019 -1.131 -0.052
C 0.677 0.044 0.321
C 0.190 0.916 1.406
C -1.060 1.356 1.586
C -2.226 1.103 0.680
C -3.314 0.296 1.340
F -2.892 -0.926 1.694
F -3.771 0.890 2.448
F -4.355 0.130 0.518
C 1.862 0.386 -0.334
H 2.082 -2.182 -2.546
H -0.009 -2.839 -1.347
H -0.870 -1.435 0.483
H 0.946 1.259 2.103
H -1.254 1.999 2.435
H -2.684 2.050 0.394
H -1.933 0.581 -0.227
H 2.415 1.274 -0.065

O=[N+]([O-])c1cccc(/C=C\CCO)c1, C10H11NO3:

Rotational constants (GHz): 1.825, 0.315, 0.280

25
O=[N+]([O-])c1cccc(/C=C\CCO)c1
O 3.378 -3.262 -2.105
N 2.237 -2.850 -2.248
O 1.435 -3.289 -3.059
C 1.798 -1.746 -1.383
C 2.699 -1.213 -0.473
C 2.268 -0.160 0.322
C 0.970 0.329 0.214
C 0.065 -0.233 -0.694
C -1.322 0.238 -0.860
C -2.187 0.615 0.093
C -1.960 0.674 1.571
C -1.906 2.114 2.073
O -0.844 2.852 1.490
C 0.504 -1.276 -1.514
H 3.699 -1.610 -0.411
H 2.952 0.291 1.026
H 0.666 1.171 0.820
H -1.689 0.212 -1.880
H -3.178 0.907 -0.239
H -2.791 0.175 2.075
H -1.045 0.153 1.850
H -1.726 2.129 3.145
H -2.864 2.609 1.885
H -1.007 2.899 0.545
H -0.152 -1.726 -2.244